Computed proton affinities (isolated molecules, 298.15 K, ±2 kJ/mol)

C#CC1CC(=O)N(C(C)(C)C)C1

ion formed,atom,proton affinity (kJ/mol)
C#CC1CC(=[OH+])N(C(C)(C)C)C1,O,915.7

NCC(C(N)=O)C1CON(C=O)C1NO

ion formed,atom,proton affinity (kJ/mol)
NC(=O)C(C[NH3+])C1CON(C=O)C1NO,N,975.2
NCC(C(N)=O)C1CON(C=O)C1[NH2+]O,N,961.1
NCC(C(N)=O)C1CON(C=[OH+])C1NO,O,916.2
NCC(C(N)=[OH+])C1CON(C=O)C1NO,O,910.9

O=C(O)C1CCSC1

ion formed,atom,proton affinity (kJ/mol)
O=C(O)C1CC[SH+]C1,S,849.3
OC(=[OH+])C1CCSC1,O,846.0

CC(C)(C)c1ncc([N+](=O)[O-])cn1

ion formed,atom,proton affinity (kJ/mol)
CC(C)(C)c1ncc([N+](=O)[O-])c[nH+]1,N,875.8

CC(C)n1ccc(CB(O)O)c1

ion formed,atom,proton affinity (kJ/mol)
CC(C)n1ccc(CB(O)[OH2+])c1,O,786.9

C=COC(C=Cc1ccncc1)OC(F)(F)F

ion formed,atom,proton affinity (kJ/mol)
C=COC(C=Cc1cc[nH+]cc1)OC(F)(F)F,N,941.0
C=C[OH+]C(C=Cc1ccncc1)OC(F)(F)F,O,766.1

O=C(O)c1cnc(-c2ccccc2)nc1

ion formed,atom,proton affinity (kJ/mol)
O=C(O)c1cnc(-c2ccccc2)[nH+]c1,N,905.4
OC(=[OH+])c1cnc(-c2ccccc2)nc1,O,808.0

C#CCC(O)(OC)P(C)C

ion formed,atom,proton affinity (kJ/mol)
C#CCC(O)(OC)[PH+](C)C,P,959.7
C#CCC(O)([OH+]C)P(C)C,O,849.3